Deprotonation enthalpies (calculated, isolated molecules, 298.15 K, ±0.02 eV)

COC(=O)C1CC(C(=O)O)C(=O)O1:

| ion formed | atom | deprotonation enthalpy (eV) |
| --- | --- | --- |
| COC(=O)C1C[C-](C(=O)O)C(=O)O1 | C | 14.315 |
| COC(=O)C1CC(C(=O)[O-])C(=O)O1 | O | 14.322 |
| COC(=O)[C-]1CC(C(=O)O)C(=O)O1 | C | 15.324 |

CN(C)C1(C(=O)O)CC(N)OO1:

| ion formed | atom | deprotonation enthalpy (eV) |
| --- | --- | --- |
| CN(C)C1(C(=O)[O-])CC(N)OO1 | O | 14.418 |

CC(=O)C(=O)CS(C)(=O)=O:

| ion formed | atom | deprotonation enthalpy (eV) |
| --- | --- | --- |
| CC(=O)C(=O)[CH-]S(C)(=O)=O | C | 14.318 |
| [CH2-]C(=O)C(=O)CS(C)(=O)=O | C | 14.843 |
| [CH2-]S(=O)(=O)CC(=O)C(C)=O | C | 15.360 |